Bond lengths and angles of C=C[C@H]1C[C@H](C(N)=O)N[C@H]2[C@H]1[C@@H](NC(C)=O)[C@@H](OC)C[C@@H]2O (computed, gas phase, atoms numbered as in the SMILES, hydrogens last)

bond	length (Å)
C1=C2	1.332
C2-C3	1.502
C3-C4	1.535
C4-C5	1.525
C5-C6	1.525
C6-N7	1.355
C6=O8	1.216
C5-N9	1.467
N9-C10	1.468
C10-C11	1.530
C11-C12	1.529
C12-N13	1.447
N13-C14	1.363
C14-C15	1.509
C14=O16	1.218
C12-C17	1.526
C17-O18	1.423
O18-C19	1.411
C17-C20	1.522
C20-C21	1.514
C21-O22	1.416
C11-C3	1.542
C21-C10	1.518

angle	value (degrees)
C1-C2-C3	123.7
C2-C3-C4	111.8
C2-C3-C11	112.5
C4-C3-C11	109.3
C3-C4-C5	111.6
C4-C5-C6	110.9
C4-C5-N9	112.6
C6-C5-N9	111.8
C5-C6-N7	115.0
C5-C6-O8	121.6
N7-C6-O8	123.4
C5-N9-C10	111.0
N9-C10-C11	112.5
N9-C10-C21	108.4